Computed torsional profiles (isolated molecules, the rest relaxed at each angle, atoms numbered as in the SMILES, hydrogens last, from a machine-learned potential, ±0.1 kcal/mol):

O=C1CC[C@@H]1c1ccc([N+](=O)[O-])cc1

C8-C9-N10-O11 angle (degrees): torsional energy (kcal/mol)
0: 0.0
30: 0.9
60: 3.7
90: 5.6
120: 3.7
150: 0.9
180: 0.0
210: 0.9
240: 3.7
270: 5.6
300: 3.7
330: 0.9

N#CCCC(=O)Br

C3-C4-C5-O6 angle (degrees): torsional energy (kcal/mol)
0: 0.0
30: 0.6
60: 1.9
90: 1.7
120: 0.8
150: 1.4
180: 2.5
210: 1.4
240: 0.8
270: 1.7
300: 1.9
330: 0.6

CCCC(F)F

C1-C2-C3-C4 angle (degrees): torsional energy (kcal/mol)
0: 5.8
30: 3.5
60: 1.3
90: 1.4
120: 2.5
150: 1.2
180: 0.0
210: 1.2
240: 2.5
270: 1.4
300: 1.3
330: 3.5

O=C=CCc1ccncc1

C2-C3-C4-C5 angle (degrees): torsional energy (kcal/mol)
0: 0.3
30: 0.8
60: 1.5
90: 0.7
120: 0.0
150: 0.9
180: 2.1
210: 0.9
240: 0.0
270: 0.7
300: 1.5
330: 0.8

CC(C)(C)[C@@H]1CCN1

C1-C2-C5-C6 angle (degrees): torsional energy (kcal/mol)
0: 5.1
30: 1.1
60: 0.2
90: 3.7
120: 5.2
150: 1.2
180: 0.2
210: 3.6
240: 5.2
270: 1.0
300: 0.2
330: 3.8